## Calculated geometry (gas phase, Å, at the energy minimum)

14
C5H4ClNO2S
N 0.8931 -1.3664 -0.1283
H 3.0817 -0.5312 -2.5329
H -2.8107 0.1260 1.7611
H -2.9997 1.4557 0.6278
S 0.9166 0.4801 -1.9204
C -2.3876 1.0761 1.4428
H -2.3758 1.7787 2.2674
O -1.0039 -0.0106 -0.1206
C 2.2501 -0.5967 -1.8548
C -0.9916 0.8570 0.9610
O 0.0138 1.3312 1.3908
Cl 3.1451 -2.7410 -0.4477
C 0.2199 -0.3701 -0.5978
C 2.0491 -1.4887 -0.8483

Structure: CC(=O)Oc1nc(Cl)cs1

43
C13H21NO4S4
C -3.2661 0.5101 0.5421
H -1.9812 0.6802 3.2368
O 1.2117 -0.4989 -0.7963
H -2.8474 -0.4223 0.1720
H 2.0457 -2.8621 -0.4916
H 4.8485 -2.2782 -1.0536
H 1.3425 -0.5925 2.3188
H -5.6306 2.1890 -1.8190
H 1.5898 1.5140 -0.5299
H -4.0596 0.2790 1.2515
C 2.8898 -2.1707 -0.5305
H 3.7375 -2.9291 1.5149
C -0.5369 1.1164 -0.6959
H -3.3182 1.3247 -1.5060
C -3.7738 1.4796 -0.5323
H 2.9376 -3.8066 -2.6351
C 2.4490 -0.9372 -1.3134
S -2.9919 2.9122 0.3167
H 4.6589 -3.5207 -3.0109
H -1.1372 0.2992 -1.0993
H -3.2834 3.4306 2.8740
H 3.2152 -0.1567 -1.2234
H 1.0342 1.0589 -2.1504
H 1.4373 -2.0355 -2.8452
O -0.7873 -1.0458 1.5579
O 0.9582 0.2649 2.0787
O 3.4558 -1.9303 -3.2989
S 3.3490 -1.6989 1.1604
S -5.5617 1.4522 -0.7047
C 3.7685 -3.0976 -2.5567
C -0.2334 0.0234 1.5139
C -2.3586 1.5495 2.7056
C 0.9071 0.8591 -1.0831
N 4.0151 -2.8450 -1.1629
H -0.8645 2.0435 -1.1669
S -3.0217 2.7024 5.1289
H 2.0642 -0.4713 -3.4003
C -2.8782 2.5692 3.3899
C -0.7741 1.2530 0.8135
C -2.2498 1.4775 1.2098
C 2.2826 -1.3386 -2.7817
H -2.4365 1.5369 5.4283
H -0.2058 2.1126 1.1742

Structure: O=C(O)[C@@H](CCO[C@@H]1COCN[C@H]1S)[C@]1(/C=C/S)C[C@@H](S)S1

25
C10H12O2S
H -0.3479 2.1949 0.6108
H 0.3924 0.7364 -3.0326
H -4.3716 0.5686 0.8502
C 0.2774 -0.3471 -0.6128
H -2.8409 2.6313 1.3954
H -0.4305 -0.6449 -3.7951
S -2.4705 -0.6105 -0.1183
H 0.4927 -0.3738 2.0930
H 4.6265 0.4362 1.6305
C -3.3183 0.6655 0.6487
C 3.6541 0.0100 1.6372
C -0.3465 -0.0504 -2.8909
C 0.7636 -1.4988 0.2666
H 2.0914 0.3396 -0.5398
O 0.0607 -0.9496 -1.8685
C 1.2145 -1.0721 1.6654
O 1.2114 0.6967 -0.6912
C -1.1603 1.4948 0.5002
H 1.2358 -1.9472 2.3147
H 1.5804 -1.9938 -0.2605
H -0.0532 -2.2144 0.3476
H -1.3139 0.3994 -2.6611
C -0.9926 0.2698 -0.0798
C -2.5014 1.7248 0.9192
C 2.5464 -0.4658 1.6711

Structure: C#CCC[C@@](O)(OC)c1cccs1

21
C7H10N2OSi
C 1.2123 0.6435 -1.1351
C 2.6279 -1.2379 0.1993
N 3.0200 -0.9387 -1.0426
C -1.5608 -0.0022 0.9047
C 2.3120 -0.0073 -1.6836
H -1.2603 -0.9555 1.3516
C 1.5459 -0.6423 0.8328
H -2.7650 0.7913 -1.4252
H 2.6404 0.2322 -2.6867
C -0.3902 0.9730 0.7930
H -0.1386 1.3226 1.7966
O -2.6451 1.6547 1.9924
H 1.2909 -0.9270 1.8455
H 3.2120 -1.9909 0.7125
C 0.8064 0.3258 0.1563
H -1.3504 -1.1629 -1.5782
Si -2.3575 -0.4628 -0.7645
H -0.6897 1.8534 0.2251
N -2.6713 0.4686 1.7501
H 0.6842 1.3918 -1.7114
H -3.5231 -1.3295 -0.5326

Structure: O=N[C@@H]([SiH3])Cc1ccncc1

29
C12H16O
H -1.8458 0.8024 -0.2183
C -1.2183 -1.1818 -0.6599
H -3.7048 -3.0410 -2.0405
H 0.7039 0.4486 3.3328
H 2.5435 2.8858 1.6675
C 1.9997 1.1599 0.5100
C -2.4610 -1.5092 -1.1976
C 0.9387 0.6917 1.4521
H 2.9092 0.6013 0.7403
H 0.2182 3.3030 0.8097
H -1.9663 -4.7955 -1.8689
C -2.7326 -2.8036 -1.6319
H -0.9362 -0.0397 1.9765
C 1.0961 3.5128 0.1991
C -0.5133 -3.4728 -0.9981
C -0.9155 0.2300 -0.2083
C -0.2488 -2.1807 -0.5611
C 2.2794 2.6606 0.6339
H 1.3220 4.5744 0.2866
H -3.2239 -0.7447 -1.2745
C -1.7580 -3.7891 -1.5350
C -0.3035 0.2939 1.1580
H 0.7148 -1.9411 -0.1301
H 0.8330 3.3112 -0.8406
H 3.1511 2.9011 0.0237
H 0.2496 -4.2343 -0.9160
H 1.7208 0.9197 -0.5148
O 1.4077 0.7293 2.7428
H -0.2599 0.7077 -0.9374

Structure: CCC/C(O)=C\Cc1ccccc1

37
C10H22BNO3
H 2.7667 2.3003 -3.5175
H -2.8405 1.3232 3.6581
H 1.0663 1.8357 0.2594
H -1.8002 -2.0181 2.8582
C 0.5030 1.2272 -0.4461
C -0.5714 -0.9885 0.5023
C -1.8176 -0.9327 2.7379
H 1.5059 -0.5843 0.1795
H -0.6821 1.7961 -2.9294
H -0.9710 -0.5076 4.6691
H -0.5516 -0.7859 -3.4222
O 3.3383 1.8750 -2.8785
H -1.3602 -0.2183 -2.1311
H 4.3307 0.7156 -1.0901
H -0.3655 -2.8404 -0.5882
H 0.6263 2.9581 -2.8268
H 0.3051 -0.7629 2.4525
H -2.7173 -0.7464 4.6874
H -1.2095 -3.0245 0.9471
C 0.5480 -0.3029 -0.2604
H 0.5396 -2.7889 0.9328
C -1.8911 -0.3091 4.1200
H -0.6129 0.6313 1.9216
C 0.6462 -0.4658 -1.8004
H -1.5268 -0.7355 0.0272
N -0.6141 -0.8404 -2.4137
C 1.0762 1.0608 -1.8845
H 0.7210 1.6076 -3.9668
H -2.7378 -0.6967 2.1908
H 1.3981 -1.1756 -2.1462
B 2.6480 1.1866 -1.9162
O -2.0102 1.1077 4.0864
O 3.3922 0.5684 -0.9536
C -0.3954 -2.5017 0.4459
H -0.5267 1.5961 -0.4801
C 0.4028 1.8969 -2.9605
C -0.6125 -0.4604 1.9360

Structure: C[C@@H](CCCO)[C@@H]1C[C@@](C)(B(O)O)[C@@H]1N